# Conformers (computed, isolated molecules, atoms numbered as in the SMILES, hydrogens last, from a machine-learned potential, ±0.1 kcal/mol)

## NNc1nsnc1C[C@H]1CC[C@H](/C=C/Br)C1

conformer: shape, relative energy (kcal/mol)
1: H17-N1-N2-C3 -87°; N1-N2-C3-N4 15°; N6-C7-C8-C9 103°; C7-C8-C9-C10 174°; C11-C12-C13-C14 121°, 0.00
2: H17-N1-N2-C3 -27°; N1-N2-C3-N4 -15°; N6-C7-C8-C9 -82°; C7-C8-C9-C10 -63°; C11-C12-C13-C14 125°, 0.16
3: H17-N1-N2-C3 -27°; N1-N2-C3-N4 -15°; N6-C7-C8-C9 -104°; C7-C8-C9-C10 65°; C11-C12-C13-C14 120°, 0.32
4: H17-N1-N2-C3 -27°; N1-N2-C3-N4 -15°; N6-C7-C8-C9 -104°; C7-C8-C9-C10 63°; C11-C12-C13-C14 0°, 0.90
5: H17-N1-N2-C3 -87°; N1-N2-C3-N4 17°; N6-C7-C8-C9 107°; C7-C8-C9-C10 -180°; C11-C12-C13-C14 -122°, 1.16

## NNc1onc2c(CS[C@H]3C[C@H]4CCC[C@]4(C(=O)O)C3)cncc12

1: H25-N1-N2-C3 -141°; N1-N2-C3-O4 -164°; C6-C7-C8-S9 -95°; C7-C8-S9-C10 64°; C8-S9-C10-C11 158°, 0.00
2: H25-N1-N2-C3 79°; N1-N2-C3-O4 -16°; C6-C7-C8-S9 -78°; C7-C8-S9-C10 -66°; C8-S9-C10-C11 175°, 1.37
3: H25-N1-N2-C3 -94°; N1-N2-C3-O4 164°; C6-C7-C8-S9 -59°; C7-C8-S9-C10 -59°; C8-S9-C10-C11 -41°; hydrogen bond O19-H···N22 2.15 Å, 1.44
4: H25-N1-N2-C3 -78°; N1-N2-C3-O4 17°; C6-C7-C8-S9 87°; C7-C8-S9-C10 -166°; C8-S9-C10-C11 173°, 1.69
5: H25-N1-N2-C3 -79°; N1-N2-C3-O4 17°; C6-C7-C8-S9 78°; C7-C8-S9-C10 69°; C8-S9-C10-C11 62°, 2.00

## NNc1onc2c(CS[C@H]3C[C@H]4CCC[C@@]4(C(=O)O)C3)cncc12

1: H25-N1-N2-C3 -38°; N1-N2-C3-O4 -17°; C6-C7-C8-S9 -78°; C7-C8-S9-C10 -63°; C8-S9-C10-C11 174°, 0.00
2: H25-N1-N2-C3 -99°; N1-N2-C3-O4 164°; C6-C7-C8-S9 -62°; C7-C8-S9-C10 -63°; C8-S9-C10-C11 -45°, 0.75
3: H25-N1-N2-C3 79°; N1-N2-C3-O4 -16°; C6-C7-C8-S9 85°; C7-C8-S9-C10 -164°; C8-S9-C10-C11 177°, 1.04
4: H25-N1-N2-C3 -38°; N1-N2-C3-O4 161°; C6-C7-C8-S9 -72°; C7-C8-S9-C10 -58°; C8-S9-C10-C11 94°, 1.27
5: H25-N1-N2-C3 -37°; N1-N2-C3-O4 -16°; C6-C7-C8-S9 77°; C7-C8-S9-C10 66°; C8-S9-C10-C11 69°, 1.58

## NNc1sc([N+](=O)[O-])nc1CCC(=O)C1(/C=N/O)NCCN1

1: H23-N1-N2-C3 -79°; N1-N2-C3-S4 12°; S4-C5-N6-O7 4°; N9-C10-C11-C12 -72°; C10-C11-C12-C13 -57°; hydrogen bond N2-H···O14 2.14 Å; hydrogen bond N19-H···N17 2.15 Å, 0.00
2: H23-N1-N2-C3 -78°; N1-N2-C3-S4 10°; S4-C5-N6-O7 -175°; N9-C10-C11-C12 -71°; C10-C11-C12-C13 -57°; hydrogen bond N2-H···O14 2.16 Å; hydrogen bond N22-H···N17 2.15 Å, 0.01
3: H23-N1-N2-C3 -78°; N1-N2-C3-S4 8°; S4-C5-N6-O7 1°; N9-C10-C11-C12 -71°; C10-C11-C12-C13 -53°; hydrogen bond N2-H···O14 2.15 Å, 0.39
4: H23-N1-N2-C3 -145°; N1-N2-C3-S4 18°; S4-C5-N6-O7 1°; N9-C10-C11-C12 -6°; C10-C11-C12-C13 -64°; hydrogen bond O18-H···O8 2.06 Å; hydrogen bond N19-H···N17 2.20 Å; hydrogen bond N22-H···O14 2.20 Å, 1.50
5: H23-N1-N2-C3 -39°; N1-N2-C3-S4 -27°; S4-C5-N6-O7 0°; N9-C10-C11-C12 -110°; C10-C11-C12-C13 -160°; hydrogen bond N2-H···N22 2.04 Å; hydrogen bond N22-H···N17 2.19 Å, 1.81

## NNc1sc([N+](=O)[O-])nc1CCC(=O)C1(/C=N\O)NCCN1

1: H23-N1-N2-C3 145°; N1-N2-C3-S4 -8°; S4-C5-N6-O7 178°; N9-C10-C11-C12 142°; C10-C11-C12-C13 -44°; hydrogen bond N2-H···O14 2.03 Å, 0.00
2: H23-N1-N2-C3 -77°; N1-N2-C3-S4 11°; S4-C5-N6-O7 1°; N9-C10-C11-C12 -74°; C10-C11-C12-C13 -61°; hydrogen bond N2-H···O14 2.08 Å; hydrogen bond N19-H···O18 2.20 Å; hydrogen bond N22-H···O18 2.26 Å, 1.09
3: H23-N1-N2-C3 -37°; N1-N2-C3-S4 -22°; S4-C5-N6-O7 -171°; N9-C10-C11-C12 -104°; C10-C11-C12-C13 56°; hydrogen bond N19-H···O18 2.25 Å, 2.40
4: H23-N1-N2-C3 -86°; N1-N2-C3-S4 -112°; S4-C5-N6-O7 10°; N9-C10-C11-C12 -30°; C10-C11-C12-C13 -64°; hydrogen bond O18-H···O8 2.07 Å, 3.96
5: H23-N1-N2-C3 -86°; N1-N2-C3-S4 -105°; S4-C5-N6-O7 -10°; N9-C10-C11-C12 80°; C10-C11-C12-C13 -82°; hydrogen bond O18-H···O8 1.98 Å; hydrogen bond N22-H···O18 2.22 Å, 5.11

## NNc1sc2c([N+](=O)[O-])cc(S(N)(=O)=O)nc2c1Cl

1: H20-N1-N2-C3 -99°; N1-N2-C3-S4 -19°; C5-C6-N7-O8 1°; C10-C11-S12-N13 -140°; C11-S12-N13-H24 -60°, 0.00
2: H20-N1-N2-C3 -98°; N1-N2-C3-S4 -20°; C5-C6-N7-O8 0°; C10-C11-S12-N13 124°; C11-S12-N13-H24 -125°, 1.34
3: H20-N1-N2-C3 -39°; N1-N2-C3-S4 -22°; C5-C6-N7-O8 -179°; C10-C11-S12-N13 -124°; C11-S12-N13-H24 -104°, 2.17
4: H20-N1-N2-C3 -39°; N1-N2-C3-S4 -22°; C5-C6-N7-O8 180°; C10-C11-S12-N13 126°; C11-S12-N13-H24 -124°, 2.21
5: H20-N1-N2-C3 -39°; N1-N2-C3-S4 -23°; C5-C6-N7-O8 -180°; C10-C11-S12-N13 3°; C11-S12-N13-H24 -117°, 4.37